## Bond strengths, computed (isolated molecules, 298.15 K, some bonds left out, from a machine-learned potential, ±0.5 kcal/mol)

### CS(=O)(=O)C(=O)CC(=O)Cl

bond: radicals formed; bond dissociation enthalpy (kcal/mol)
C-S: C[S](=O)=O + O=[C]CC(=O)Cl; 57.9
C-S: methyl radical ([CH3]) + O=C(Cl)CC(=O)[S](=O)=O; 70.1
C-C: [CH2]C(=O)S(C)(=O)=O + O=[C]Cl; 75.7
C-Cl: CS(=O)(=O)C(=O)C[C]=O + chlorine atom ([Cl]); 82.7
C-H: CS(=O)(=O)C(=O)[CH]C(=O)Cl + hydrogen atom ([H]); 95.9
C-H: [CH2]S(=O)(=O)C(=O)CC(=O)Cl + hydrogen atom ([H]); 105.4

### CS(=O)C(=O)CC(=O)CC(=O)O

C-S: C[S]=O + O=[C]CC(=O)CC(=O)O; 47.9
C-S: methyl radical ([CH3]) + O=[S]C(=O)CC(=O)CC(=O)O; 55.3
C-C: [CH2]C(=O)S(C)=O + O=[C]CC(=O)O; 80.5
C-C: CS(=O)C(=O)C[C]=O + [CH2]C(=O)O; 82.1
C-C: [CH2]C(=O)CC(=O)S(C)=O + O=[C]O; 86.7
C-H: CS(=O)C(=O)[CH]C(=O)CC(=O)O + hydrogen atom ([H]); 93.7
C-H: CS(=O)C(=O)CC(=O)[CH]C(=O)O + hydrogen atom ([H]); 93.7
C-H: [CH2]S(=O)C(=O)CC(=O)CC(=O)O + hydrogen atom ([H]); 101.3
C-O: CS(=O)C(=O)CC(=O)C[C]=O + hydroxyl radical ([OH]); 109.5
O-H: CS(=O)C(=O)CC(=O)CC([O])=O + hydrogen atom ([H]); 111.1

### CS(=O)C(=O)CC(=O)O

C-S: C[S]=O + O=[C]CC(=O)O; 47.7
C-S: methyl radical ([CH3]) + O=[S]C(=O)CC(=O)O; 54.7
C-C: [CH2]C(=O)S(C)=O + O=[C]O; 85.7
C-H: CS(=O)C(=O)[CH]C(=O)O + hydrogen atom ([H]); 95.7
C-H: [CH2]S(=O)C(=O)CC(=O)O + hydrogen atom ([H]); 101.5
C-O: CS(=O)C(=O)C[C]=O + hydroxyl radical ([OH]); 110.8
O-H: CS(=O)C(=O)CC([O])=O + hydrogen atom ([H]); 112.7